**Proton affinities, computed (gas phase, 298.15 K, machine-learned potential, ±0.02 eV)**

CNC(=O)NCCO:

{"ion_formed": "CNC(=[OH+])NCCO", "atom": "O", "proton_affinity_ev": 9.867}

CNC(=O)NCCc1ccccc1:

{"ion_formed": "CNC(=[OH+])NCCc1ccccc1", "atom": "O", "proton_affinity_ev": 9.797}

CNC(=O)NCF:

{"ion_formed": "CNC(=[OH+])NCF", "atom": "O", "proton_affinity_ev": 9.138}

CNC(=O)NCN(C)C:

{"ion_formed": "CNC(=O)NC[NH+](C)C", "atom": "N", "proton_affinity_ev": 10.311}
{"ion_formed": "CNC(=[OH+])NCN(C)C", "atom": "O", "proton_affinity_ev": 9.769}

CNC(=O)NCOC(C)=O:

{"ion_formed": "CNC(=[OH+])NCOC(C)=O", "atom": "O", "proton_affinity_ev": 9.703}

COC(=O)CNC(=O)NCC#N:

{"ion_formed": "COC(=O)CNC(=[OH+])NCC#N", "atom": "O", "proton_affinity_ev": 9.314}